**Effects of one substituent, calculated (isolated molecules, 298.15 K, ±0.02 eV)**

**Bond dissociation enthalpy**

substituent     molecule           product                    bond dissociation enthalpy (eV)
aminomethyl     NCCC(Cl)CN         NCC[C](Cl)CN + [H]         4.148
chloro          NCCC(Cl)Cl         NCC[C](Cl)Cl + [H]         4.153
benzyl          NCCC(Cl)Cc1ccccc1  NCC[C](Cl)Cc1ccccc1 + [H]  4.172
2-oxopropyl     CC(=O)CC(Cl)CCN    CC(=O)C[C](Cl)CCN + [H]    4.197
difluoromethyl  NCCC(Cl)C(F)F      NCC[C](Cl)C(F)F + [H]      4.226
H               NCCCCl             NCC[CH]Cl + [H]            4.234

**Proton affinity**

substituent      molecule               product                    proton affinity (eV)
fluoro           NCc1cnc(F)cn1          NCc1cnc(F)c[nH+]1          9.442
methoxycarbonyl  COC(=O)c1cnc(CN)cn1    COC(=O)c1c[nH+]c(CN)cn1    9.634
hydroxy          NCc1cnc(O)cn1          NCc1cnc(O)c[nH+]1          9.708
methylthio       CSc1cnc(CN)cn1         CSc1c[nH+]c(CN)cn1         9.802
methyl           Cc1cnc(CN)cn1          Cc1c[nH+]c(CN)cn1          9.808
ethyl            CCc1cnc(CN)cn1         CCc1c[nH+]c(CN)cn1         9.860
phenyl           NCc1cnc(-c2ccccc2)cn1  NCc1cnc(-c2ccccc2)c[nH+]1  9.867
isopropyl        CC(C)c1cnc(CN)cn1      CC(C)c1c[nH+]c(CN)cn1      9.884
cyclopropyl      NCc1cnc(C2CC2)cn1      NCc1cnc(C2CC2)c[nH+]1      9.893
acetamido        CC(=O)Nc1cnc(CN)cn1    CC(=O)Nc1c[nH+]c(CN)cn1    9.927
tert-butyl       CC(C)(C)c1cnc(CN)cn1   CC(C)(C)c1c[nH+]c(CN)cn1   9.935
amino            NCc1cnc(N)cn1          NCc1cnc(N)c[nH+]1          9.981